# Reaction enthalpies from bond strengths, computed (gas phase, 298.15 K, bond dissociation enthalpies in kJ/mol, from a machine-learned potential, ±2 kJ/mol)

OCCCc1ccc(Cl)cc1 + ammonia, N -> NCO + CCc1ccc(Cl)cc1
Broken: C-C in OCCCc1ccc(Cl)cc1 367, N-H in ammonia, N 449
Formed: C-N in NCO 369, C-H in CCc1ccc(Cl)cc1 426
ΔH = 816 - 795 = 21 kJ/mol

CS(=O)(=O)c1ccc(C=O)cn1 + hydrogen peroxide, OO -> water, O + CS(=O)(=O)c1ccc(C(=O)O)cn1
Broken: H-C in CS(=O)(=O)c1ccc(C=O)cn1 383, O-O in hydrogen peroxide, OO 210
Formed: H-O in water, O 496, C-O in CS(=O)(=O)c1ccc(C(=O)O)cn1 462
ΔH = 593 - 958 = -365 kJ/mol

C#CCN(C)C(=O)CSC + methane, C -> C#CCN(C)C(=O)CC + methanethiol, CS
Broken: C-S in C#CCN(C)C(=O)CSC 295, C-H in methane, C 438
Formed: C-C in C#CCN(C)C(=O)CC 364, S-H in methanethiol, CS 360
ΔH = 733 - 724 = 9 kJ/mol